Calculated bond lengths and angles of CC(C)(C)/C=C/[C@@H]1C[C@H]1[SiH3] (isolated molecules, atoms numbered as in the SMILES, hydrogens last)

| bond | length (Å) |
| --- | --- |
| C1-C2 | 1.532 |
| C2-C3 | 1.532 |
| C2-C4 | 1.523 |
| C2-C5 | 1.506 |
| C5=C6 | 1.334 |
| C6-C7 | 1.483 |
| C7-C8 | 1.500 |
| C8-C9 | 1.518 |
| C9-Si10 | 1.846 |
| C9-C7 | 1.511 |
| C1-H11 | 1.091 |
| C1-H12 | 1.091 |
| C1-H13 | 1.090 |
| C3-H14 | 1.091 |
| C3-H15 | 1.091 |
| C3-H16 | 1.090 |
| C4-H17 | 1.090 |
| C4-H18 | 1.090 |
| C4-H19 | 1.090 |
| C5-H20 | 1.088 |
| C6-H21 | 1.085 |
| C7-H22 | 1.085 |
| C8-H23 | 1.080 |
| C8-H24 | 1.081 |
| C9-H25 | 1.083 |
| Si10-H26 | 1.478 |
| Si10-H27 | 1.479 |
| Si10-H28 | 1.478 |

| angle | value (degrees) |
| --- | --- |
| C1-C2-C3 | 108.8 |
| C1-C2-C4 | 109.4 |
| C1-C2-C5 | 108.3 |
| C3-C2-C4 | 109.4 |
| C3-C2-C5 | 108.2 |
| C4-C2-C5 | 112.6 |
| C2-C5-C6 | 127.1 |
| C5-C6-C7 | 124.9 |
| C6-C7-C8 | 119.8 |
| C6-C7-C9 | 121.4 |
| C8-C7-C9 | 60.5 |
| C7-C8-C9 | 60.1 |
| C8-C9-Si10 | 119.3 |
| C8-C9-C7 | 59.4 |